Bond dissociation enthalpies, computed (gas phase, 298.15 K, from a machine-learned potential, ±0.5 kcal/mol):

**COCNS(=O)(=O)CC#N**

| bond | radicals formed | bond dissociation enthalpy (kcal/mol) |
| --- | --- | --- |
| C-O | [CH3] (methyl radical) + N#CCS(=O)(=O)NC[O] | 85.7 |
| C-O | C[O] (methoxy radical) + [CH2]NS(=O)(=O)CC#N | 86.6 |
| C-N | [CH2]OC + N#CCS([NH])(=O)=O | 93.5 |
| N-S | COC[NH] + N#CC[S](=O)=O | 80.1 |
| C-S | COCN[S](=O)=O + [CH2]C#N | 64.6 |
| C-C | [CH2]S(=O)(=O)NCOC + [C]#N | 119.3 |
| C-H | [CH2]OCNS(=O)(=O)CC#N + [H] (hydrogen atom) | 97.9 |
| C-H | CO[CH]NS(=O)(=O)CC#N + [H] (hydrogen atom) | 96.5 |
| N-H | COC[N]S(=O)(=O)CC#N + [H] (hydrogen atom) | 106.6 |
| C-H | COCNS(=O)(=O)[CH]C#N + [H] (hydrogen atom) | 97.0 |

**COC(=O)C1CCC(C(C)C)CC1**

| bond | radicals formed | bond dissociation enthalpy (kcal/mol) |
| --- | --- | --- |
| C-O | [CH3] (methyl radical) + CC(C)C1CCC(C([O])=O)CC1 | 86.9 |
| C-O | C[O] (methoxy radical) + CC(C)C1CCC([C]=O)CC1 | 99.9 |
| C-C | CO[C]=O + CC(C)C1CC[CH]CC1 | 92.9 |
| C-C | COC(=O)C1CC[CH]CC1 + C[CH]C (isopropyl radical) | 85.6 |
| C-C | C[CH]C1CCC(C(=O)OC)CC1 + [CH3] (methyl radical) | 86.9 |
| C-H | [CH2]OC(=O)C1CCC(C(C)C)CC1 + [H] (hydrogen atom) | 99.0 |
| C-H | COC(=O)[C]1CCC(C(C)C)CC1 + [H] (hydrogen atom) | 91.0 |
| C-H | COC(=O)C1[CH]CC(C(C)C)CC1 + [H] (hydrogen atom) | 99.7 |
| C-H | COC(=O)C1C[CH]C(C(C)C)CC1 + [H] (hydrogen atom) | 98.6 |
| C-H | COC(=O)C1CC[C](C(C)C)CC1 + [H] (hydrogen atom) | 97.0 |
| C-H | COC(=O)C1CCC([C](C)C)CC1 + [H] (hydrogen atom) | 96.3 |
| C-H | [CH2]C(C)C1CCC(C(=O)OC)CC1 + [H] (hydrogen atom) | 101.2 |

**NNc1cncnc1F**

| bond | radicals formed | bond dissociation enthalpy (kcal/mol) |
| --- | --- | --- |
| N-N | [NH2] (amino radical) + [NH]c1cncnc1F | 54.9 |
| C-N | [NH]N + Fc1[c]cncn1 | 86.2 |
| C-F | NNc1[c]ncnc1 + [F] (fluorine atom) | 124.8 |
| N-H | [NH]Nc1cncnc1F + [H] (hydrogen atom) | 80.7 |
| N-H | N[N]c1cncnc1F + [H] (hydrogen atom) | 76.1 |
| C-H | NNc1[c]ncnc1F + [H] (hydrogen atom) | 107.3 |
| C-H | NNc1cn[c]nc1F + [H] (hydrogen atom) | 110.6 |

**COC(CCl)(CC(N)=O)OC**

| bond | radicals formed | bond dissociation enthalpy (kcal/mol) |
| --- | --- | --- |
| C-O | [CH3] (methyl radical) + COC([O])(CCl)CC(N)=O | 84.6 |
| C-O | C[O] (methoxy radical) + CO[C](CCl)CC(N)=O | 85.1 |
| C-C | CO[C](CC(N)=O)OC + [CH2]Cl | 83.4 |
| C-Cl | [CH2]C(CC(N)=O)(OC)OC + [Cl] (chlorine atom) | 84.3 |
| C-C | CO[C](CCl)OC + [CH2]C(N)=O | 82.1 |
| C-C | [CH2]C(CCl)(OC)OC + N[C]=O | 88.7 |
| C-N | COC(CCl)(C[C]=O)OC + [NH2] (amino radical) | 99.3 |
| C-H | [CH2]OC(CCl)(CC(N)=O)OC + [H] (hydrogen atom) | 97.6 |
| C-H | COC([CH]Cl)(CC(N)=O)OC + [H] (hydrogen atom) | 98.3 |
| C-H | COC([CH]C(N)=O)(CCl)OC + [H] (hydrogen atom) | 97.1 |
| N-H | COC(CCl)(CC([NH])=O)OC + [H] (hydrogen atom) | 112.6 |

**CS(=O)(=O)c1cccc(NCC=O)c1**

| bond | radicals formed | bond dissociation enthalpy (kcal/mol) |
| --- | --- | --- |
| C-S | [CH3] (methyl radical) + O=CCNc1cccc([S](=O)=O)c1 | 71.6 |
| C-S | C[S](=O)=O + O=CCNc1c[c]ccc1 | 83.8 |
| C-N | CS(=O)(=O)c1c[c]ccc1 + [NH]CC=O | 102.9 |
| C-N | CS(=O)(=O)c1cccc([NH])c1 + [CH2]C=O | 68.9 |
| C-C | [CH2]Nc1cccc(S(C)(=O)=O)c1 + [CH]=O (formyl radical) | 75.6 |
| C-H | [CH2]S(=O)(=O)c1cccc(NCC=O)c1 + [H] (hydrogen atom) | 104.3 |
| C-H | CS(=O)(=O)c1[c]ccc(NCC=O)c1 + [H] (hydrogen atom) | 115.5 |
| C-H | CS(=O)(=O)c1c[c]cc(NCC=O)c1 + [H] (hydrogen atom) | 112.9 |
| C-H | CS(=O)(=O)c1cc[c]c(NCC=O)c1 + [H] (hydrogen atom) | 113.6 |
| N-H | CS(=O)(=O)c1cccc([N]CC=O)c1 + [H] (hydrogen atom) | 93.0 |
| C-H | CS(=O)(=O)c1cccc(N[CH]C=O)c1 + [H] (hydrogen atom) | 75.7 |
| C-H | CS(=O)(=O)c1cccc(NC[C]=O)c1 + [H] (hydrogen atom) | 91.8 |
| C-H | CS(=O)(=O)c1[c]c(NCC=O)ccc1 + [H] (hydrogen atom) | 114.5 |

**CC(=O)OC(C)CC(=O)O**

| bond | radicals formed | bond dissociation enthalpy (kcal/mol) |
| --- | --- | --- |
| C-C | [CH3] (methyl radical) + CC(CC(=O)O)O[C]=O | 94.3 |
| C-O | C[C]=O (acetyl radical) + CC([O])CC(=O)O | 101.0 |
| C-O | CC([O])=O + C[CH]CC(=O)O | 89.8 |
| C-C | CC(=O)O[CH]CC(=O)O + [CH3] (methyl radical) | 90.8 |
| C-C | C[CH]OC(C)=O + [CH2]C(=O)O | 85.2 |
| C-C | [CH2]C(C)OC(C)=O + O=[C]O | 93.6 |
| C-O | CC(=O)OC(C)C[C]=O + [OH] (hydroxyl radical) | 109.7 |
| C-H | [CH2]C(=O)OC(C)CC(=O)O + [H] (hydrogen atom) | 98.6 |
| C-H | C[C](CC(=O)O)OC(C)=O + [H] (hydrogen atom) | 98.8 |
| C-H | [CH2]C(CC(=O)O)OC(C)=O + [H] (hydrogen atom) | 103.1 |
| C-H | CC(=O)OC(C)[CH]C(=O)O + [H] (hydrogen atom) | 96.1 |
| O-H | CC(=O)OC(C)CC([O])=O + [H] (hydrogen atom) | 109.9 |

**NC(C(=O)NCC(=O)O)c1ccncc1**

| bond | radicals formed | bond dissociation enthalpy (kcal/mol) |
| --- | --- | --- |
| C-N | [NH2] (amino radical) + O=C(O)CNC(=O)[CH]c1ccncc1 | 76.8 |
| C-C | N[CH]c1ccncc1 + O=[C]NCC(=O)O | 69.7 |
| C-N | NC([C]=O)c1ccncc1 + [NH]CC(=O)O | 99.7 |
| C-N | [NH]C(=O)C(N)c1ccncc1 + [CH2]C(=O)O | 94.9 |
| C-C | [CH2]NC(=O)C(N)c1ccncc1 + O=[C]O | 85.6 |
| C-O | NC(C(=O)NC[C]=O)c1ccncc1 + [OH] (hydroxyl radical) | 110.4 |
| C-C | N[CH]C(=O)NCC(=O)O + [c]1ccncc1 | 89.1 |
| N-H | [NH]C(C(=O)NCC(=O)O)c1ccncc1 + [H] (hydrogen atom) | 102.5 |
| C-H | N[C](C(=O)NCC(=O)O)c1ccncc1 + [H] (hydrogen atom) | 76.5 |
| N-H | NC(C(=O)[N]CC(=O)O)c1ccncc1 + [H] (hydrogen atom) | 110.9 |
| C-H | NC(C(=O)N[CH]C(=O)O)c1ccncc1 + [H] (hydrogen atom) | 83.9 |
| O-H | NC(C(=O)NCC([O])=O)c1ccncc1 + [H] (hydrogen atom) | 110.8 |
| C-H | NC(C(=O)NCC(=O)O)c1[c]cncc1 + [H] (hydrogen atom) | 113.0 |
| C-H | NC(C(=O)NCC(=O)O)c1c[c]ncc1 + [H] (hydrogen atom) | 107.3 |

**C=Cc1cnc(S)cn1**

| bond | radicals formed | bond dissociation enthalpy (kcal/mol) |
| --- | --- | --- |
| C-C | [CH]=C (vinyl radical) + Sc1cn[c]cn1 | 114.1 |
| C-S | C=Cc1cn[c]cn1 + [SH] (sulfanyl radical) | 85.1 |
| C-H | [CH]=Cc1cnc(S)cn1 + [H] (hydrogen atom) | 111.7 |
| C-H | C=[C]c1cnc(S)cn1 + [H] (hydrogen atom) | 105.1 |
| C-H | C=Cc1[c]nc(S)cn1 + [H] (hydrogen atom) | 107.3 |
| S-H | C=Cc1cnc([S])cn1 + [H] (hydrogen atom) | 84.2 |
| C-H | C=Cc1cnc(S)[c]n1 + [H] (hydrogen atom) | 106.7 |